**Enthalpies of isomers, computed (gas phase, 298.15 K)**

**C7H8N4S (±0.02 eV)**

| isomer | relative enthalpy (eV) |
| --- | --- |
| CSc1cc(C#N)nc(CN)n1 | 0.000 |
| c1n[nH]c(NCc2ccsc2)n1 | 0.100 |
| CCc1nc(C#N)nnc1SC | 1.047 |
| CCCc1nncc2snnc12 | 1.337 |

**C6H11NO3 (±0.009 eV)**

| isomer | relative enthalpy (eV) |
| --- | --- |
| CC[C@H]1CO[C@H]([N+](=O)[O-])C1 | 0.000 |
| CC[C@H]1CO[C@@H]([N+](=O)[O-])C1 | 0.035 |

**C11H19N5O (±0.012 eV)**

| isomer | relative enthalpy (eV) |
| --- | --- |
| N[C@H]1CCCCNC[C@@H]1NC(=O)c1c[nH]cn1 | 0.000 |
| N[C@H]1CCCCNC[C@H]1NC(=O)c1c[nH]cn1 | 0.046 |

**C8H14O3S (±0.02 eV)**

| isomer | relative enthalpy (eV) |
| --- | --- |
| C[S@](=O)[C@@H]1CC[C@H](CC(=O)O)C1 | 0.000 |
| C[C@H]1CCC(=O)[C@H](S(C)(=O)=O)C1 | 0.053 |
| CS(=O)(=O)CC(=O)CC1CCC1 | 1.155 |
| COC[C@H]1CC[C@H]([S@@](C)=O)C1=O | 1.301 |